Computed proton affinities (gas phase, 298.15 K, machine-learned potential, ±0.5 kcal/mol)

C=Cc1nc(CN)co1

ion formed: atom, proton affinity (kcal/mol)
C=Cc1[nH+]c(CN)co1: N, 224.2
C=Cc1nc(C[NH3+])co1: N, 222.6

C=Cc1nc(Cl)co1

C=Cc1[nH+]c(Cl)co1: N, 210.5

C=Cc1nc(F)co1

C=Cc1[nH+]c(F)co1: N, 206.1

C=Cc1nc(OC)co1

C=Cc1[nH+]c(OC)co1: N, 218.3
C=Cc1nc([OH+]C)co1: O, 182.8

C=Cc1nc(SC)co1

C=Cc1[nH+]c(SC)co1: N, 218.2
C=Cc1nc([SH+]C)co1: S, 198.7